Computed tautomeric equilibria (isolated molecules, 298.15 K, from a machine-learned potential, ±0.4 kcal/mol):

tautomer A,tautomer B,ΔH (A to B) (kcal/mol),ΔG (A to B) (kcal/mol),B at equilibrium (%)
C=C(O)C1CC(C)CO1,CC(=O)C1CC(C)CO1,-10.6,-11.5,>99
CC(O)=C1CC(C)CO1,CC(=O)C1CC(C)CO1,-6.6,-6.9,>99
CC(O)=C1CC(N)CO1,CC(=O)C1CC(N)CO1,-8.6,-8.2,>99
C=C(O)C1CC(N)CO1,CC(=O)C1CC(N)CO1,-8.8,-10.0,>99
C=C(O)OC1CCOC1,CC(=O)OC1CCOC1,-26.0,-26.7,>99